A relaxed molecule: computed positions (Å); atoms in the order of the SMILES, hydrogens last

C=CC(O)(O)Cc1cccs1:

Bonds of each atom but hydrogen, with their lengths:
C1: C2 1.33, H12 1.08, H13 1.08
C2: C1 1.33, C3 1.50, H14 1.08
C3: C2 1.50, O4 1.40, O5 1.41, C6 1.54
O4: C3 1.40, H15 0.96
O5: C3 1.41, H16 0.96
C6: C3 1.54, C7 1.50, H17 1.09, H18 1.09
C7: C6 1.50, C8 1.37, S11 1.72
C8: C7 1.37, C9 1.42, H19 1.08
C9: C8 1.42, C10 1.37, H20 1.07
C10: C9 1.37, S11 1.71, H21 1.08
S11: C7 1.72, C10 1.71

Double bond: C1=C2
Aromatic bonds: C7:C8, C7:S11, C8:C9, C9:C10, C10:S11

Angles: C1–C2–C3 124°, C2–C3–O4 106°, C2–C3–O5 113°, C2–C3–C6 111°, O4–C3–O5 111°, O4–C3–C6 111°, O5–C3–C6 106°, C3–C6–C7 113°, C6–C7–C8 127°, C6–C7–S11 123°, C8–C7–S11 111°, C7–C8–C9 113°, C8–C9–C10 112°, C9–C10–S11 112°, C7–S11–C10 92°

21
C=CC(O)(O)Cc1cccs1
C 2.72 1.95 -1.30
C 2.34 0.76 -0.85
C 1.10 0.53 -0.04
O 1.46 -0.36 0.98
O 0.58 1.72 0.50
C -0.02 -0.05 -0.92
C -1.19 -0.53 -0.12
C -1.41 -1.81 0.32
C -2.60 -1.94 1.09
C -3.26 -0.75 1.21
S -2.44 0.52 0.42
H 3.62 2.06 -1.89
H 2.15 2.84 -1.09
H 2.91 -0.13 -1.07
H 0.65 -0.66 1.40
H 1.23 2.05 1.13
H 0.39 -0.89 -1.48
H -0.32 0.72 -1.63
H -0.75 -2.63 0.09
H -2.95 -2.86 1.52
H -4.19 -0.55 1.73